## Computed electron affinities of radicals (gas phase, 298.15 K, machine-learned potential, ±0.5 kcal/mol)

| radical | anion | electron affinity (kcal/mol) |
| --- | --- | --- |
| CCc1ccc(C([O])=O)s1 | CCc1ccc(C(=O)[O-])s1 | 85.1 |